Calculated positions (Å), relaxed molecules. Atoms in no particular order

atom	x (Å)	y (Å)	z (Å)
C1	1.226	0.558	0.362
C2	-2.355	1.898	-0.614
C3	0.030	-3.026	-0.100
C4	1.170	0.676	1.881
H5	-0.606	-3.751	0.386
H6	-2.079	1.123	1.444
C7	1.507	-2.450	-1.922
C8	0.070	2.557	1.060
C9	-1.113	1.060	-0.565
C10	0.221	-1.765	0.449
H11	-2.285	2.918	-0.267
H12	-1.016	0.321	-1.349
C13	-2.223	0.811	0.419
H14	-0.274	-1.516	1.377
H15	0.518	2.268	3.097
H16	2.345	-0.484	-1.850
N17	0.575	1.893	2.163
H18	0.641	2.211	-0.963
Cl19	0.440	-4.929	-1.971
C20	1.690	-1.193	-1.358
H21	-2.806	-0.090	0.300
H22	2.007	-2.727	-2.839
H23	2.234	0.897	0.105
H24	-3.029	1.730	-1.440
O25	-0.426	3.656	1.089
O26	1.593	-0.093	2.704
C27	0.223	1.634	-0.138
C28	1.048	-0.833	-0.175
C29	0.673	-3.357	-1.285

Bonds of each atom but hydrogen, with their lengths:
C1: C4 1.525, H23 1.094, C27 1.554, C28 1.502
C2: C9 1.499, H11 1.080, C13 1.505, H24 1.079
C3: H5 1.080, C10 1.389, C29 1.388
C4: C1 1.525, N17 1.384, O26 1.203
C7: C20 1.390, H22 1.081, C29 1.387
C8: N17 1.383, O25 1.206, C27 1.520
C9: C2 1.499, H12 1.082, C13 1.504, C27 1.515
C10: C3 1.389, H14 1.081, C28 1.394
C13: C2 1.505, H6 1.081, C9 1.504, H21 1.080
N17: C4 1.384, C8 1.383, H15 1.008
Cl19: C29 1.731
C20: C7 1.390, H16 1.083, C28 1.393
O25: C8 1.206
O26: C4 1.203
C27: C1 1.554, C8 1.520, C9 1.515, H18 1.090
C28: C1 1.502, C10 1.394, C20 1.393
C29: C3 1.388, C7 1.387, Cl19 1.731

Double bonds: C4=O26, C8=O25
Aromatic bonds: C3:C10, C3:C29, C7:C20, C7:C29, C10:C28, C20:C28

SMILES: O=C1NC(=O)[C@H](C2CC2)[C@@H]1c1ccc(Cl)cc1

Atoms in the order of the SMILES: O26, C4, N17, C8, O25, C27, C9, C2, C13, C1, C28, C20, C7, C29, Cl19, C3, C10

---

atom	x (Å)	y (Å)	z (Å)
C1	2.530	1.132	0.392
H2	-2.449	-1.046	1.089
C3	1.071	-0.330	-1.470
Cl4	4.165	2.185	-1.479
H5	0.496	-0.887	-2.198
H6	-3.486	1.462	-1.259
C7	-3.204	1.036	-0.301
O8	-2.093	0.198	-0.523
H9	-4.047	0.472	0.107
C10	1.470	0.332	0.802
H11	0.848	-2.758	1.322
H12	3.104	1.702	1.107
C13	-0.014	-2.095	1.515
O14	-0.537	-2.061	2.602
C15	-1.662	-0.412	0.670
H16	2.387	0.529	-2.941
H17	1.220	0.288	1.854
C18	2.847	1.192	-0.957
C19	-0.438	-1.247	0.339
H20	-0.699	-1.936	-0.470
H21	-1.409	0.344	1.423
C22	2.126	0.467	-1.896
H23	-2.954	1.842	0.394
C24	0.730	-0.407	-0.122

Bonds of each atom but hydrogen, with their lengths:
C1: C10 1.390, H12 1.080, C18 1.387
C3: H5 1.082, C22 1.389, C24 1.393
Cl4: C18 1.731
C7: H6 1.086, O8 1.409, H9 1.093, H23 1.093
O8: C7 1.409, C15 1.408
C10: C1 1.390, H17 1.082, C24 1.396
C13: H11 1.104, O14 1.207, C19 1.511
O14: C13 1.207
C15: H2 1.094, O8 1.408, C19 1.518, H21 1.097
C18: C1 1.387, Cl4 1.731, C22 1.388
C19: C13 1.511, C15 1.518, H20 1.094, C24 1.511
C22: C3 1.389, H16 1.079, C18 1.388
C24: C3 1.393, C10 1.396, C19 1.511

Double bond: C13=O14
Aromatic bonds: C1:C10, C1:C18, C3:C22, C3:C24, C10:C24, C18:C22

SMILES: COC[C@H](C=O)c1ccc(Cl)cc1

Atoms in the order of the SMILES: C7, O8, C15, C19, C13, O14, C24, C10, C1, C18, Cl4, C22, C3